Isomers of C7H11NO2 (calculated, isolated molecules, 298.15 K, ±0.8 kJ/mol)

{"isomer": "O=C[C@H]1CO[C@@H]2NCC[C@H]12", "enthalpy_above_the_lowest_of_these_kj_per_mol": 0}
{"isomer": "O=C[C@H]1CO[C@H]2NCC[C@@H]12", "enthalpy_above_the_lowest_of_these_kj_per_mol": 5}
{"isomer": "O=C[C@H]1CO[C@H]2NCC[C@H]12", "enthalpy_above_the_lowest_of_these_kj_per_mol": 71}
{"isomer": "O=C[C@H]1CO[C@@H]2NCC[C@@H]12", "enthalpy_above_the_lowest_of_these_kj_per_mol": 75}